Enthalpies of homolysis, calculated (isolated molecules, 298.15 K, some bonds left out, ±0.02 eV):

CC(C)c1nc2ccc(C=O)cc2[nH]1

| bond | radicals formed | enthalpy of homolysis (eV) |
| --- | --- | --- |
| C-H | CC(C)c1nc2[c]cc(C=O)cc2[nH]1 + [H] | 4.979 |
| C-H | CC(C)c1nc2ccc(C=O)[c]c2[nH]1 + [H] | 4.963 |
| C-H | CC(C)c1nc2c[c]c(C=O)cc2[nH]1 + [H] | 4.929 |
| C-C | C[CH]C + O=Cc1ccc2n[c][nH]c2c1 | 4.689 |
| C-H | [CH2]C(C)c1nc2ccc(C=O)cc2[nH]1 + [H] | 4.408 |
| C-C | CC(C)c1nc2cc[c]cc2[nH]1 + [CH]=O | 4.382 |
| N-H | CC(C)C1=Nc2ccc(C=O)cc2[N]1 + [H] | 4.336 |
| C-H | CC(C)c1nc2ccc([C]=O)cc2[nH]1 + [H] | 3.948 |
| C-H | C[C](C)c1nc2ccc(C=O)cc2[nH]1 + [H] | 3.681 |
| C-C | [CH3] + C[CH]c1nc2ccc(C=O)cc2[nH]1 | 3.316 |

ONC1CCC(F)CN1

| bond | radicals formed | enthalpy of homolysis (eV) |
| --- | --- | --- |
| C-F | ONC1CC[CH]CN1 + [F] | 5.029 |
| C-H | ONC1[CH]CC(F)CN1 + [H] | 4.369 |
| C-H | ONC1C[CH]C(F)CN1 + [H] | 4.350 |
| C-H | ONC1CC[C](F)CN1 + [H] | 4.335 |
| N-H | ONC1CCC(F)C[N]1 + [H] | 4.270 |
| C-H | ON[C]1CCC(F)CN1 + [H] | 4.012 |
| N-H | O[N]C1CCC(F)CN1 + [H] | 3.569 |
| O-H | [O]NC1CCC(F)CN1 + [H] | 3.298 |
| C-N | [NH]O + FC1CC[CH]NC1 | 2.952 |
| N-O | [OH] + [NH]C1CCC(F)CN1 | 2.846 |